Computed reaction enthalpies from bond strengths (isolated molecules, 298.15 K, bond dissociation enthalpies in kJ/mol, ±2 kJ/mol)

CCCc1nn[nH]n1 + N → CCCN + c1nn[nH]n1: ΔH 62.3 kJ/mol
  broken: C-C in CCCc1nn[nH]n1 481.0, N-H in N 448.6
  formed: C-N in CCCN 357.3, C-H in c1nn[nH]n1 510.0